Geometry and vibrations, calculated (gas phase, Å, at the energy minimum)

C[C@@H]1CC[C@@H](c2ccncc2)CC1, C12H17N:

30
C12H17N
C 0.8503 3.3876 1.8073
C 0.5753 1.9428 1.4206
C 1.5638 1.4549 0.3654
C 1.2878 0.0162 -0.0550
C -0.1452 -0.1427 -0.5710
C -0.4294 -1.5528 -1.0122
C -0.7616 -1.8492 -2.3302
C -1.0203 -3.1657 -2.6955
N -0.9709 -4.1954 -1.8487
C -0.6503 -3.9076 -0.5834
C -0.3753 -2.6271 -0.1240
C -1.1401 0.3315 0.4923
C -0.8538 1.7676 0.9149
H 0.7425 4.0399 0.9386
H 0.1540 3.7324 2.5719
H 1.8632 3.5083 2.1919
H 0.6964 1.3127 2.3099
H 1.4902 2.1085 -0.5110
H 2.5850 1.5473 0.7411
H 1.4330 -0.6480 0.8023
H 1.9939 -0.3020 -0.8241
H -0.2574 0.5063 -1.4464
H -0.8208 -1.0624 -3.0708
H -1.2807 -3.4044 -3.7189
H -0.6128 -4.7481 0.0979
H -0.1233 -2.4776 0.9172
H -1.0674 -0.3256 1.3643
H -2.1586 0.2388 0.1114
H -1.5621 2.0796 1.6852
H -1.0055 2.4343 0.0587

Frequencies (harmonic, cm-1): 35, 65, 89, 182, 221, 241, 254, 266, 301, 321, 386, 424, 462, 466, 514, 564, 643, 678, 762, 780, 798, 828, 834, 885, 904, 905, 936, 975, 979, 988, 1003, 1010, 1028, 1048, 1080, 1091, 1099, 1113, 1126, 1167, 1195, 1228, 1243, 1253, 1258, 1282, 1288, 1329, 1333, 1340, 1341, 1369, 1376, 1388, 1406, 1408, 1414, 1448, 1483, 1489, 1494, 1503, 1505, 1507, 1532, 1607, 1647, 2994, 3006, 3009, 3013, 3022, 3026, 3027, 3064, 3068, 3074, 3078, 3100, 3108, 3167, 3169, 3186, 3190
Zero-point energy: 702.3 kJ/mol
Entropy at 298.15 K (vibrations below 60 cm^-1 counted as 60): 441.8 J/(mol K)
Rotational constants (GHz): 2.501, 0.365, 0.364

CC[C@@H]1CC[C@H](B(O)O)CC1, C8H17BO2:

28
C8H17BO2
C -1.5382 1.6211 1.9407
C -1.7292 1.8131 0.4405
C -0.8828 0.9022 -0.4502
C -1.2051 -0.5795 -0.2672
C -0.4063 -1.4466 -1.2356
C 1.1007 -1.2179 -1.0632
B 1.6518 -1.8283 0.2894
O 2.7508 -1.3512 0.9531
O 1.0401 -2.9253 0.8189
C 1.4214 0.2706 -1.2469
C 0.6174 1.1359 -0.2790
H -1.7900 0.6078 2.2507
H -0.5111 1.8187 2.2456
H -2.1810 2.3033 2.4958
H -1.5066 2.8518 0.1818
H -2.7817 1.6530 0.1929
H -1.1280 1.1578 -1.4888
H -2.2764 -0.7443 -0.4061
H -0.9691 -0.8860 0.7563
H -0.6441 -2.4986 -1.0806
H -0.6955 -1.1937 -2.2606
H 1.6194 -1.7783 -1.8527
H 3.1249 -0.5715 0.5433
H 1.4912 -3.2321 1.6087
H 2.4931 0.4630 -1.1303
H 1.1784 0.5678 -2.2713
H 0.8480 2.1929 -0.4335
H 0.9079 0.8944 0.7485

Frequencies (harmonic, cm-1): 36, 62, 73, 153, 168, 220, 270, 277, 323, 360, 390, 404, 442, 488, 492, 530, 571, 628, 655, 771, 777, 812, 814, 889, 911, 926, 955, 1006, 1014, 1024, 1031, 1036, 1055, 1101, 1103, 1128, 1131, 1160, 1219, 1224, 1268, 1299, 1306, 1318, 1327, 1341, 1365, 1376, 1382, 1394, 1406, 1410, 1422, 1430, 1490, 1492, 1496, 1502, 1512, 1513, 1515, 2985, 2986, 3004, 3014, 3017, 3021, 3022, 3041, 3042, 3057, 3063, 3068, 3092, 3113, 3118, 3848, 3887
Zero-point energy: 661.3 kJ/mol
Entropy at 298.15 K (vibrations below 60 cm^-1 counted as 60): 442.0 J/(mol K)
Rotational constants (GHz): 1.592, 0.699, 0.686

CC[C@@H]1CC[C@@H](B(O)O)CC1, C8H17BO2:

28
C8H17BO2
C -1.4902 -2.2938 -2.4314
C -0.1621 -1.5969 -2.1670
C -0.0474 -0.9612 -0.7846
C -1.0819 0.1392 -0.5594
C -0.9327 0.7863 0.8146
C 0.4744 1.3424 1.0416
B 0.6801 2.0342 2.4449
O -0.3014 2.1588 3.3911
O 1.9091 2.5390 2.7482
C 1.5156 0.2369 0.8109
C 1.3565 -0.4042 -0.5623
H -1.4764 -2.8063 -3.3922
H -2.3201 -1.5888 -2.4485
H -1.6988 -3.0366 -1.6602
H 0.6507 -2.3186 -2.2813
H 0.0059 -0.8236 -2.9229
H -0.2223 -1.7445 -0.0347
H -0.9509 0.9051 -1.3326
H -2.0920 -0.2571 -0.6724
H -1.6813 1.5767 0.9254
H -1.1499 0.0301 1.5795
H 0.6565 2.1141 0.2808
H -1.1340 1.7785 3.1095
H 1.9246 2.9345 3.6221
H 1.3958 -0.5343 1.5803
H 2.5197 0.6440 0.9298
H 2.0925 -1.2008 -0.6954
H 1.5600 0.3470 -1.3339

Frequencies (harmonic, cm-1): 28, 58, 93, 130, 173, 218, 230, 247, 282, 338, 390, 422, 449, 466, 474, 536, 553, 585, 653, 764, 786, 800, 846, 906, 910, 933, 963, 1003, 1027, 1031, 1034, 1056, 1070, 1082, 1104, 1130, 1162, 1183, 1223, 1248, 1268, 1294, 1306, 1314, 1328, 1350, 1368, 1375, 1378, 1395, 1398, 1409, 1417, 1433, 1483, 1492, 1492, 1496, 1504, 1508, 1516, 2978, 2980, 2989, 3002, 3006, 3010, 3017, 3036, 3039, 3054, 3062, 3076, 3087, 3108, 3118, 3856, 3878
Zero-point energy: 660.4 kJ/mol
Entropy at 298.15 K (vibrations below 60 cm^-1 counted as 60): 446.1 J/(mol K)
Rotational constants (GHz): 2.740, 0.500, 0.443

CC[C@@H]1CC[C@@H](Br)CC1, C8H15Br:

24
C8H15Br
C -2.0127 -2.2216 -0.4893
C -1.8510 -0.8564 0.1656
C -0.5775 -0.1175 -0.2346
C 0.6874 -0.8543 0.2008
C 1.9547 -0.0912 -0.1851
C 1.9181 1.3070 0.3973
Br 3.5325 2.2854 -0.1247
C 0.6875 2.0717 -0.0465
C -0.5701 1.2962 0.3422
H -1.9618 -2.1384 -1.5757
H -2.9744 -2.6645 -0.2343
H -1.2375 -2.9172 -0.1717
H -1.8675 -0.9643 1.2544
H -2.7087 -0.2307 -0.0937
H -0.5597 -0.0361 -1.3291
H 0.7251 -1.8507 -0.2401
H 0.6576 -0.9894 1.2880
H 2.0237 -0.0153 -1.2730
H 2.8435 -0.6182 0.1602
H 1.9735 1.2705 1.4844
H 0.7248 2.1968 -1.1313
H 0.6840 3.0673 0.3962
H -0.6366 1.2300 1.4337
H -1.4547 1.8408 0.0063

Frequencies (harmonic, cm-1): 62, 94, 159, 199, 222, 231, 255, 277, 391, 404, 449, 465, 516, 720, 766, 800, 826, 892, 912, 938, 967, 1004, 1027, 1045, 1071, 1082, 1109, 1132, 1164, 1192, 1221, 1241, 1272, 1288, 1312, 1316, 1334, 1346, 1376, 1380, 1389, 1397, 1409, 1419, 1484, 1490, 1493, 1498, 1506, 1509, 1516, 2986, 3009, 3013, 3020, 3037, 3038, 3040, 3057, 3072, 3081, 3086, 3097, 3106, 3110, 3119
Zero-point energy: 570.8 kJ/mol
Entropy at 298.15 K (vibrations below 60 cm^-1 counted as 60): 412.4 J/(mol K)
Rotational constants (GHz): 3.646, 0.427, 0.396

CC[C@@H]1CC[C@H](C(=O)O)CC1, C9H16O2:

27
C9H16O2
C -1.1610 -1.8218 2.3556
C 0.0334 -1.3423 1.5414
C 0.1214 0.1803 1.4124
C -1.0785 0.8013 0.6910
C -1.1086 0.4549 -0.7943
C 0.1831 0.8949 -1.4711
C 0.1880 0.5422 -2.9337
O -0.5669 -0.2168 -3.4842
O 1.1846 1.1717 -3.5972
C 1.4065 0.2732 -0.7825
C 1.4103 0.6092 0.7061
H -2.1042 -1.5975 1.8595
H -1.1786 -1.3458 3.3369
H -1.1197 -2.8994 2.5074
H 0.0067 -1.8085 0.5547
H 0.9537 -1.6914 2.0168
H 0.1463 0.5841 2.4298
H -2.0114 0.4952 1.1647
H -1.0203 1.8888 0.7982
H -1.9613 0.9324 -1.2779
H -1.2363 -0.6190 -0.9402
H 0.2814 1.9829 -1.4035
H 1.1277 0.8712 -4.5129
H 2.3189 0.6375 -1.2539
H 1.3803 -0.8098 -0.9271
H 2.2720 0.1419 1.1871
H 1.5326 1.6907 0.8167

Frequencies (harmonic, cm-1): 32, 52, 82, 178, 194, 200, 248, 294, 309, 376, 402, 409, 482, 494, 594, 606, 660, 740, 756, 801, 822, 842, 922, 924, 940, 954, 1016, 1038, 1053, 1069, 1088, 1102, 1111, 1146, 1182, 1193, 1222, 1260, 1287, 1303, 1311, 1322, 1333, 1365, 1370, 1379, 1386, 1395, 1411, 1417, 1429, 1486, 1491, 1498, 1503, 1509, 1511, 1521, 1811, 3008, 3020, 3026, 3028, 3030, 3036, 3040, 3052, 3070, 3072, 3084, 3095, 3098, 3110, 3118, 3770
Zero-point energy: 636.9 kJ/mol
Entropy at 298.15 K (vibrations below 60 cm^-1 counted as 60): 434.0 J/(mol K)
Rotational constants (GHz): 2.150, 0.616, 0.563

CC[C@@H]1CC[C@@H](C(C)(C)C)CC1, C12H24:

36
C12H24
C -2.6773 -0.1829 3.6055
C -2.6876 -0.7248 2.1823
C -1.3489 -0.6134 1.4595
C -0.8991 0.8312 1.2695
C 0.4256 0.9259 0.5170
C 0.3593 0.2393 -0.8494
C 1.6498 0.3936 -1.6937
C 1.9512 1.8779 -1.9132
C 1.4460 -0.2436 -3.0702
C 2.8613 -0.2585 -1.0269
C -0.0806 -1.2133 -0.6495
C -1.4052 -1.3030 0.1010
H -3.6283 -0.3706 4.1019
H -2.5016 0.8915 3.6277
H -1.8935 -0.6609 4.1947
H -2.9825 -1.7772 2.2020
H -3.4485 -0.2036 1.5934
H -0.5904 -1.1255 2.0667
H -1.6742 1.3654 0.7077
H -0.8053 1.3335 2.2334
H 1.2072 0.4552 1.1212
H 0.6982 1.9753 0.4072
H -0.4340 0.7400 -1.4224
H 2.7857 1.9906 -2.6067
H 1.0876 2.3920 -2.3400
H 2.2239 2.3814 -0.9870
H 2.3008 -0.0271 -3.7126
H 0.5519 0.1536 -3.5550
H 1.3476 -1.3262 -3.0095
H 2.7139 -1.3284 -0.8811
H 3.0800 0.1922 -0.0590
H 3.7427 -0.1301 -1.6575
H 0.6849 -1.7478 -0.0789
H -0.1754 -1.7220 -1.6086
H -1.6931 -2.3493 0.2281
H -2.1919 -0.8303 -0.4978

Frequencies (harmonic, cm-1): 21, 56, 91, 154, 185, 214, 222, 246, 253, 262, 272, 286, 328, 339, 379, 398, 441, 443, 457, 480, 501, 567, 763, 769, 798, 816, 874, 911, 937, 942, 949, 954, 956, 969, 1018, 1025, 1039, 1052, 1067, 1076, 1088, 1116, 1132, 1172, 1184, 1226, 1243, 1266, 1267, 1276, 1300, 1308, 1319, 1338, 1347, 1352, 1378, 1382, 1395, 1399, 1401, 1402, 1414, 1417, 1429, 1483, 1486, 1490, 1492, 1493, 1496, 1498, 1505, 1508, 1514, 1516, 1517, 1528, 2971, 2980, 3003, 3007, 3017, 3022, 3024, 3025, 3027, 3034, 3036, 3054, 3061, 3074, 3086, 3088, 3094, 3098, 3102, 3108, 3114, 3117, 3118, 3119
Zero-point energy: 891.0 kJ/mol
Entropy at 298.15 K (vibrations below 60 cm^-1 counted as 60): 477.0 J/(mol K)
Rotational constants (GHz): 2.087, 0.444, 0.410